Calculated bond dissociation enthalpies of CCOc1nncs1 (gas phase, 298.15 K, ±1.9 kJ/mol)

bond: radicals formed | bond dissociation enthalpy (kJ/mol)
- C-H: CCOc1nn[c]s1 + [H] | 472
- C-O: CC[O] + [c]1nncs1 | 444
- C-H: [CH2]COc1nncs1 + [H] | 431
- C-H: C[CH]Oc1nncs1 + [H] | 413
- C-C: [CH3] + [CH2]Oc1nncs1 | 383
- C-O: [CH2]C + [O]c1nncs1 | 278